# Bond dissociation enthalpies of C=CCCC(Br)C=C (computed, gas phase, 298.15 K, ±1.9 kJ/mol)

bond: radicals formed; bond dissociation enthalpy (kJ/mol)
C-H: [CH]=CC(Br)CCC=C + [H]; 468.7
C-H: [CH]=CCCC(Br)C=C + [H]; 466.6
C-H: C=[C]C(Br)CCC=C + [H]; 460.2
C-H: C=[C]CCC(Br)C=C + [H]; 450.7
C-C: [CH]=C + [CH2]CC(Br)C=C; 422.8
C-C: C=CCC[CH]Br + [CH]=C; 419.5
C-H: C=CC[CH]C(Br)C=C + [H]; 403.1
C-H: C=C[CH]CC(Br)C=C + [H]; 359.6
C-H: C=CCC[C](Br)C=C + [H]; 358.2
C-C: [CH2]CC=C + C=C[CH]Br; 321.5
C-C: [CH2]C=C + [CH2]C(Br)C=C; 307.5
C-Br: C=C[CH]CCC=C + [Br]; 244.0